Reaction enthalpies from bond strengths (computed, gas phase, 298.15 K, bond dissociation enthalpies in kJ/mol, from a machine-learned potential, ±2 kJ/mol):

[N-]=[N+]=NCC(=O)CC=O + chlorine (ClCl) -> hydrogen chloride (Cl) + [N-]=[N+]=NC(Cl)C(=O)CC=O
Broken: H-C in [N-]=[N+]=NCC(=O)CC=O 339.0, Cl-Cl in chlorine (ClCl) 242.0
Formed: H-Cl in hydrogen chloride (Cl) 431.1, C-Cl in [N-]=[N+]=NC(Cl)C(=O)CC=O 267.5
ΔH = 581.0 - 698.6 = -117.6 kJ/mol

CC=C=COC + methane (C) -> ethane (CC) + CC=C=CO
Broken: C-O in CC=C=COC 265.6, C-H in methane (C) 438.0
Formed: C-C in ethane (CC) 376.5, O-H in CC=C=CO 353.2
ΔH = 703.6 - 729.7 = -26.1 kJ/mol